**Reaction enthalpies from bond strengths (computed, gas phase, 298.15 K, bond dissociation enthalpies in kcal/mol, ±0.5 kcal/mol)**

OC1CCN(O)CC1 + C → CO + OC1CCNCC1
Broken: O-N in OC1CCN(O)CC1 63.3, C-H in C 104.7
Formed: O-C in CO 91.8, N-H in OC1CCNCC1 95.4
ΔH = 168.0 - 187.2 = -19.2 kcal/mol

CC(=O)CC(=O)CC=O + C → CC(=O)CC(C)=O + CC=O
Broken: C-C in CC(=O)CC(=O)CC=O 77.0, C-H in C 104.7
Formed: C-C in CC(=O)CC(C)=O 85.5, C-H in CC=O 95.3
ΔH = 181.7 - 180.8 = 0.9 kcal/mol

C=CCC(=N)CCC + ClCl → CCCCl + C=CCC(=N)Cl
Broken: C-C in C=CCC(=N)CCC 88.6, Cl-Cl in ClCl 57.8
Formed: C-Cl in CCCCl 85.1, C-Cl in C=CCC(=N)Cl 86.9
ΔH = 146.4 - 172.0 = -25.6 kcal/mol